## Vibrations (computed, isolated molecules, harmonic)

### C[C@H]1Cc2nnc(NN)nc2[C@H](Br)C1, C8H12BrN5

Vibrational wavenumbers, cm⁻¹: 48, 69, 98, 116, 143, 170, 195, 234, 252, 276, 276, 333, 345, 388, 434, 463, 505, 522, 530, 604, 634, 692, 741, 760, 811, 824, 863, 887, 937, 964, 974, 1011, 1044, 1095, 1106, 1119, 1162, 1183, 1215, 1221, 1240, 1266, 1290, 1306, 1340, 1346, 1366, 1391, 1393, 1413, 1418, 1446, 1475, 1488, 1506, 1507, 1540, 1577, 1605, 1713, 3007, 3012, 3029, 3042, 3094, 3095, 3104, 3116, 3132, 3474, 3552, 3635
Zero-point energy: 5.713 eV
Entropy at 298.15 K (vibrations below 60 cm^-1 counted as 60): 481.6 J/(mol K)
Rotational constants (GHz): 0.775, 0.362, 0.265

### C[C@H]1N[C@H](B(O)OC[C@H](O)C(=O)O)C[C@@H]1C(F)(F)F, C9H15BF3NO5

Vibrational wavenumbers, cm⁻¹: 6, 17, 32, 42, 45, 66, 87, 95, 122, 146, 165, 219, 234, 263, 289, 294, 308, 319, 337, 358, 363, 414, 426, 481, 517, 526, 534, 560, 576, 587, 627, 652, 665, 689, 712, 737, 801, 822, 866, 898, 907, 927, 954, 963, 988, 1000, 1046, 1058, 1095, 1105, 1111, 1138, 1147, 1151, 1160, 1195, 1202, 1218, 1243, 1265, 1290, 1295, 1299, 1301, 1332, 1342, 1348, 1370, 1373, 1401, 1407, 1417, 1425, 1440, 1475, 1488, 1499, 1502, 1506, 1521, 1815, 3006, 3036, 3057, 3058, 3067, 3076, 3080, 3110, 3116, 3127, 3134, 3517, 3757, 3767, 3895
Zero-point energy: 7.217 eV
Entropy at 298.15 K (vibrations below 60 cm^-1 counted as 60): 602.2 J/(mol K)
Rotational constants (GHz): 0.615, 0.182, 0.159

### C[C@H]1N[C@H](B(O)OC[C@@H](O)C(=O)O)C[C@@H]1C(F)(F)F, C9H15BF3NO5

Vibrational wavenumbers, cm⁻¹: 16, 37, 50, 63, 72, 90, 102, 123, 157, 160, 201, 225, 230, 249, 265, 266, 302, 316, 355, 377, 412, 418, 433, 482, 504, 524, 532, 559, 580, 609, 624, 665, 680, 694, 709, 774, 811, 828, 836, 906, 928, 930, 968, 989, 1014, 1022, 1047, 1068, 1076, 1092, 1112, 1118, 1131, 1149, 1154, 1200, 1205, 1225, 1248, 1271, 1295, 1300, 1302, 1304, 1332, 1340, 1343, 1364, 1377, 1401, 1404, 1420, 1427, 1446, 1477, 1484, 1499, 1503, 1507, 1519, 1808, 3009, 3037, 3057, 3076, 3078, 3084, 3112, 3114, 3120, 3132, 3144, 3466, 3475, 3763, 3896
Zero-point energy: 7.228 eV
Entropy at 298.15 K (vibrations below 60 cm^-1 counted as 60): 588.4 J/(mol K)
Rotational constants (GHz): 0.730, 0.187, 0.180

### C[C@H]1N[C@H](Br)C[C@H](NC(=O)[C@]2(C#N)[C@@H](C(=O)O)NC2(C)C)[C@@H]1Cl, C14H20BrClN4O3

Vibrational wavenumbers, cm⁻¹: 19, 32, 34, 47, 73, 80, 87, 99, 102, 107, 125, 152, 172, 189, 208, 216, 224, 243, 250, 265, 277, 288, 290, 311, 347, 351, 394, 408, 415, 428, 461, 464, 477, 511, 542, 571, 585, 614, 616, 629, 636, 678, 715, 749, 760, 771, 804, 822, 840, 887, 917, 926, 947, 961, 965, 985, 997, 1019, 1023, 1029, 1060, 1092, 1110, 1124, 1127, 1138, 1165, 1186, 1192, 1194, 1227, 1244, 1254, 1261, 1278, 1282, 1288, 1304, 1319, 1334, 1358, 1359, 1373, 1380, 1386, 1396, 1408, 1417, 1424, 1427, 1430, 1485, 1487, 1488, 1502, 1506, 1508, 1510, 1513, 1592, 1747, 1824, 2284, 2997, 3034, 3040, 3043, 3062, 3068, 3077, 3106, 3117, 3120, 3120, 3123, 3133, 3143, 3149, 3150, 3494, 3504, 3578, 3599
Zero-point energy: 9.409 eV
Entropy at 298.15 K (vibrations below 60 cm^-1 counted as 60): 682.3 J/(mol K)
Rotational constants (GHz): 0.366, 0.104, 0.094

### C[C@H]1N[C@H](Br)C[C@H](NC(=O)[C@@]2(C#N)[C@@H](C(=O)O)NC2(C)C)[C@H]1Cl, C14H20BrClN4O3

Vibrational wavenumbers, cm⁻¹: 17, 41, 55, 59, 74, 77, 87, 102, 111, 118, 128, 140, 153, 167, 186, 204, 228, 231, 251, 268, 279, 290, 303, 329, 337, 346, 392, 408, 425, 446, 461, 466, 479, 501, 526, 553, 564, 590, 610, 620, 656, 678, 696, 726, 730, 765, 806, 822, 836, 854, 901, 915, 930, 944, 955, 970, 987, 1010, 1013, 1017, 1052, 1076, 1090, 1112, 1120, 1138, 1162, 1167, 1179, 1191, 1194, 1215, 1230, 1250, 1254, 1272, 1273, 1304, 1316, 1335, 1358, 1370, 1374, 1377, 1390, 1397, 1412, 1418, 1428, 1435, 1437, 1467, 1483, 1488, 1491, 1507, 1509, 1511, 1524, 1553, 1748, 1823, 2298, 2988, 3029, 3038, 3045, 3045, 3052, 3107, 3113, 3115, 3118, 3120, 3128, 3128, 3140, 3163, 3164, 3474, 3529, 3577, 3770
Zero-point energy: 9.386 eV
Entropy at 298.15 K (vibrations below 60 cm^-1 counted as 60): 682.5 J/(mol K)
Rotational constants (GHz): 0.284, 0.171, 0.140

### C[C@H]1N[C@H](Br)C[C@H](NC(=O)[C@@]2(C#N)[C@@H](C(=O)O)NC2(C)C)[C@@H]1Cl, C14H20BrClN4O3

Vibrational wavenumbers, cm⁻¹: 28, 47, 54, 65, 76, 87, 92, 101, 110, 118, 125, 138, 154, 189, 191, 209, 231, 254, 266, 268, 277, 293, 310, 337, 345, 352, 386, 391, 422, 439, 447, 459, 464, 495, 504, 538, 562, 575, 602, 622, 659, 675, 697, 724, 753, 770, 806, 825, 840, 868, 902, 906, 931, 947, 954, 971, 987, 1008, 1011, 1014, 1053, 1081, 1098, 1113, 1125, 1147, 1157, 1174, 1175, 1192, 1196, 1220, 1248, 1251, 1267, 1273, 1279, 1306, 1314, 1322, 1343, 1366, 1372, 1382, 1395, 1397, 1412, 1418, 1426, 1435, 1442, 1470, 1482, 1488, 1492, 1502, 1508, 1511, 1522, 1560, 1747, 1821, 2297, 3017, 3030, 3038, 3041, 3041, 3044, 3084, 3106, 3113, 3113, 3118, 3123, 3128, 3152, 3154, 3159, 3491, 3529, 3564, 3764
Zero-point energy: 9.389 eV
Entropy at 298.15 K (vibrations below 60 cm^-1 counted as 60): 677.9 J/(mol K)
Rotational constants (GHz): 0.285, 0.189, 0.148